# Conformers (computed, gas phase, atoms numbered as in the SMILES, hydrogens last, from a machine-learned potential, ±0.1 kcal/mol)

## CN[C@@]1([Si](C)(C)C)[C@H](OC(F)(F)F)[C@@]1(O)C=O

conformer: shape | relative energy (kcal/mol)
- 1: C1-N2-C3-Si4 60°; N2-C3-Si4-C5 -81°; C3-C8-O9-C10 -163°; C8-O9-C10-F11 177°; C8-C14-O15-H32 134°; hydrogen bond O15-H···O17 2.07 Å | 0.00
- 2: C1-N2-C3-Si4 -84°; N2-C3-Si4-C5 164°; C3-C8-O9-C10 -164°; C8-O9-C10-F11 -65°; C8-C14-O15-H32 138°; hydrogen bond O15-H···O17 2.05 Å | 0.94
- 3: C1-N2-C3-Si4 -64°; N2-C3-Si4-C5 81°; C3-C8-O9-C10 -163°; C8-O9-C10-F11 -66°; C8-C14-O15-H32 132°; hydrogen bond O15-H···O17 2.04 Å | 1.17
- 4: C1-N2-C3-Si4 -97°; N2-C3-Si4-C5 -73°; C3-C8-O9-C10 -160°; C8-O9-C10-F11 -58°; C8-C14-O15-H32 57°; hydrogen bond N2-H···O17 2.10 Å | 1.18

## CN[C@@]1([Si](C)(C)C)[C@H](OC(F)(F)F)[C@]1(O)C=O

- 1: C1-N2-C3-Si4 -99°; N2-C3-Si4-C5 164°; C3-C8-O9-C10 -159°; C8-O9-C10-F11 -178°; C8-C14-O15-H32 -155°; hydrogen bond N2-H···O15 2.13 Å; hydrogen bond O15-H···O17 2.04 Å | 0.00
- 2: C1-N2-C3-Si4 -90°; N2-C3-Si4-C5 152°; C3-C8-O9-C10 -163°; C8-O9-C10-F11 179°; C8-C14-O15-H32 69°; hydrogen bond O15-H···N2 1.96 Å | 0.83
- 3: C1-N2-C3-Si4 59°; N2-C3-Si4-C5 34°; C3-C8-O9-C10 -160°; C8-O9-C10-F11 59°; C8-C14-O15-H32 55°; hydrogen bond O15-H···N2 2.03 Å | 1.01
- 4: C1-N2-C3-Si4 -91°; N2-C3-Si4-C5 36°; C3-C8-O9-C10 100°; C8-O9-C10-F11 -56°; C8-C14-O15-H32 69°; hydrogen bond O15-H···N2 1.96 Å | 1.28

## CN[C@@]1([Si](C)(C)C)[C@@H]2CN[C@H](S(=O)(=O)NC(=O)O)[C@@H](C)[C@@]21O

- 1: C1-N2-C3-Si4 -70°; N2-C3-Si4-C5 -29°; N10-C11-S12-O13 51°; C11-S12-N15-C16 74°; S12-N15-C16-O17 -151°; hydrogen bond O18-H···O13 1.81 Å; hydrogen bond O22-H···N2 1.99 Å | 0.00
- 2: C1-N2-C3-Si4 -87°; N2-C3-Si4-C5 36°; N10-C11-S12-O13 165°; C11-S12-N15-C16 54°; S12-N15-C16-O17 7°; hydrogen bond O22-H···N2 1.99 Å | 1.44
- 3: C1-N2-C3-Si4 -94°; N2-C3-Si4-C5 -80°; N10-C11-S12-O13 -64°; C11-S12-N15-C16 79°; S12-N15-C16-O17 -154°; hydrogen bond N2-H···O22 2.15 Å; hydrogen bond O18-H···O14 1.78 Å | 2.30
- 4: C1-N2-C3-Si4 -70°; N2-C3-Si4-C5 -149°; N10-C11-S12-O13 -103°; C11-S12-N15-C16 -66°; S12-N15-C16-O17 -15°; hydrogen bond O22-H···N2 1.99 Å | 3.46
- 5: C1-N2-C3-Si4 -70°; N2-C3-Si4-C5 91°; N10-C11-S12-O13 171°; C11-S12-N15-C16 81°; S12-N15-C16-O17 158°; hydrogen bond O22-H···N2 1.99 Å | 3.60

## CN[C@@]1([Si](C)(C)C)[C@@H]2CN[C@H](S(=O)(=O)NC(=O)O)[C@H](C)[C@@]21O

- 1: C1-N2-C3-Si4 -94°; N2-C3-Si4-C5 -61°; N10-C11-S12-O13 178°; C11-S12-N15-C16 59°; S12-N15-C16-O17 3°; hydrogen bond O22-H···N2 1.88 Å | 0.00
- 2: C1-N2-C3-Si4 60°; N2-C3-Si4-C5 159°; N10-C11-S12-O13 64°; C11-S12-N15-C16 81°; S12-N15-C16-O17 -159°; hydrogen bond O18-H···O13 1.79 Å; hydrogen bond O22-H···N2 1.94 Å | 0.60
- 3: C1-N2-C3-Si4 -95°; N2-C3-Si4-C5 172°; N10-C11-S12-O13 60°; C11-S12-N15-C16 82°; S12-N15-C16-O17 -160°; hydrogen bond O18-H···O13 1.77 Å; hydrogen bond O22-H···N2 1.86 Å | 0.90
- 4: C1-N2-C3-Si4 60°; N2-C3-Si4-C5 156°; N10-C11-S12-O13 -160°; C11-S12-N15-C16 80°; S12-N15-C16-O17 -5°; hydrogen bond N10-H···O17 2.23 Å; hydrogen bond O22-H···N2 1.95 Å | 1.62